Computed positions (Å), relaxed positions (Å), forces (eV/Å, ±0.009) and work on the way back, half of force times distance (eV), distorted molecules. Atoms in the order of the SMILES, hydrogens last

CC[C@](O)(C#N)CC1CC1

{"atoms": ["C", "C", "C", "O", "C", "N", "C", "C", "C", "C", "H", "H", "H", "H", "H", "H", "H", "H", "H", "H", "H", "H", "H"],
 "positions": [[-1.1, -0.08, 2.7], [-0.68, 1.06, 1.8], [-0.56, 0.63, 0.52], [-0.34, 1.83, -0.29], [-1.89, 0.08, -0.25], [-2.97, -0.25, -0.4], [0.31, -0.4, 0.05], [0.52, -0.69, -1.45], [1.72, -1.23, -1.99], [1.44, 0.1, -2.25], [-1.22, 0.19, 3.98], [-2.05, -0.51, 2.36], [-0.27, -0.92, 2.78], [0.32, 1.56, 2.0], [-1.43, 1.87, 1.96], [-0.13, 1.61, -1.27], [1.38, -0.14, 0.36], [0.0, -1.39, 0.54], [-0.49, -0.93, -1.93], [2.56, -1.42, -1.29], [1.75, -2.01, -2.8], [1.33, 0.37, -3.31], [2.03, 0.81, -1.72]],
 "relaxed_positions": [[-1.12, -0.14, 2.73], [-0.75, 1.01, 1.81], [-0.67, 0.65, 0.33], [-0.39, 1.86, -0.35], [-1.99, 0.14, -0.12], [-3.0, -0.29, -0.47], [0.4, -0.41, 0.03], [0.54, -0.7, -1.44], [1.83, -1.28, -1.94], [1.47, 0.14, -2.28], [-1.23, 0.22, 3.75], [-2.06, -0.59, 2.43], [-0.36, -0.91, 2.74], [0.23, 1.43, 2.08], [-1.47, 1.82, 1.9], [-0.16, 1.64, -1.26], [1.34, -0.04, 0.43], [0.14, -1.32, 0.57], [-0.36, -1.05, -1.92], [2.62, -1.44, -1.22], [1.78, -2.02, -2.73], [1.18, 0.35, -3.3], [2.03, 0.92, -1.79]],
 "forces": [[1.59, -1.5, 4.75], [-0.51, 2.48, 6.12], [-3.15, 0.49, -10.78], [0.93, 0.02, -1.67], [1.5, 1.56, 3.3], [-1.65, -0.7, -0.88], [4.78, -3.72, 0.65], [-5.79, 0.64, 0.85], [3.95, -6.21, 0.21], [0.33, 4.26, -2.68], [0.15, -0.35, -4.03], [0.37, 0.08, 0.23], [-1.7, 1.42, -0.48], [-0.96, -0.82, 0.35], [0.7, -0.65, -0.75], [-0.56, 0.18, 2.8], [-0.98, -0.44, 0.3], [0.68, 1.32, -0.48], [1.73, 0.02, 0.46], [-0.75, 0.03, -0.3], [-0.47, 1.14, 0.97], [-0.63, 0.05, 0.7], [0.44, 0.68, 0.38]],
 "work": [[0.1], [-0.01], [1.2], [0.03], [0.19], [0.07], [0.23], [-0.06], [0.38], [0.13], [0.46], [0.0], [0.09], [0.11], [0.02], [0.03], [0.01], [0.09], [0.11], [-0.03], [0.02], [0.05], [0.02]]}

Sum of the work: 3.23 eV. Energy above the relaxed shape: 3.29 eV

COc1ccc(CON=O)cc1

{"atoms": ["C", "O", "C", "C", "C", "C", "C", "O", "N", "O", "C", "C", "H", "H", "H", "H", "H", "H", "H", "H", "H"],
 "positions": [[-2.28, 1.95, 2.31], [-2.25, 0.65, 1.75], [-1.26, 0.39, 0.86], [-1.25, -0.9, 0.34], [-0.29, -1.27, -0.59], [0.68, -0.35, -1.01], [1.74, -0.76, -1.99], [2.84, -1.56, -1.33], [2.7, -2.8, -1.38], [3.56, -3.34, -0.8], [0.66, 0.93, -0.49], [-0.31, 1.32, 0.44], [-2.43, 2.71, 1.54], [-1.36, 2.17, 2.85], [-3.11, 1.96, 3.0], [-2.0, -1.6, 0.67], [-0.28, -2.27, -0.98], [1.35, -1.46, -2.73], [2.17, 0.1, -2.5], [1.4, 1.65, -0.81], [-0.3, 2.32, 0.83]],
 "relaxed_positions": [[-2.28, 1.95, 2.31], [-2.25, 0.65, 1.75], [-1.26, 0.39, 0.86], [-1.25, -0.9, 0.34], [-0.29, -1.27, -0.59], [0.68, -0.35, -1.01], [1.74, -0.76, -1.99], [2.86, -1.4, -1.32], [2.7, -2.8, -1.38], [3.56, -3.34, -0.8], [0.66, 0.93, -0.49], [-0.31, 1.32, 0.44], [-2.43, 2.71, 1.54], [-1.36, 2.17, 2.85], [-3.11, 1.96, 3.0], [-2.0, -1.6, 0.67], [-0.28, -2.27, -0.98], [1.35, -1.46, -2.73], [2.17, 0.1, -2.5], [1.4, 1.65, -0.81], [-0.3, 2.32, 0.83]],
 "forces": [[0.0, 0.04, 0.0], [0.06, -0.04, -0.06], [-0.05, 0.04, 0.07], [0.04, -0.02, -0.07], [-0.05, -0.06, 0.02], [0.28, -0.13, 0.06], [-0.19, -1.31, 0.07], [0.12, 6.95, -0.05], [-2.31, -3.84, -1.38], [1.66, -1.6, 1.11], [0.01, 0.06, 0.02], [0.02, 0.03, -0.04], [0.0, -0.01, 0.0], [0.0, 0.0, 0.01], [0.0, 0.0, 0.0], [-0.01, -0.01, 0.0], [0.01, 0.0, 0.01], [-0.13, 0.15, -0.06], [0.51, -0.22, 0.28], [0.01, 0.01, 0.01], [0.0, -0.01, -0.01]],
 "work": [[0.0], [0.0], [0.0], [0.0], [0.0], [0.0], [0.0], [0.56], [0.0], [0.0], [0.0], [0.0], [0.0], [0.0], [0.0], [0.0], [0.0], [0.0], [0.0], [0.0], [0.0]]}

Sum of the work: 0.56 eV. Energy above the relaxed shape: 0.49 eV

C=C(C)[C@H]1N[C@H]1C(C)C

{"atoms": ["C", "C", "C", "C", "N", "C", "C", "C", "C", "H", "H", "H", "H", "H", "H", "H", "H", "H", "H", "H", "H", "H", "H", "H"],
 "positions": [[-0.76, 1.95, -1.39], [-1.2, 0.7, -1.22], [-2.61, 0.39, -0.85], [-0.34, -0.5, -1.35], [1.09, -0.28, -1.6], [0.64, -0.9, -0.34], [0.94, -0.12, 0.95], [0.03, -0.64, 2.09], [2.4, -0.22, 1.29], [0.28, 2.15, -1.67], [-1.42, 2.83, -1.28], [-2.66, -0.16, 0.13], [-3.13, -0.23, -1.56], [-3.22, 1.37, -0.7], [-0.79, -1.26, -1.91], [1.44, -0.97, -2.25], [0.8, -1.98, -0.23], [0.68, 0.93, 0.72], [-1.03, -0.53, 1.8], [0.24, -1.72, 2.24], [0.23, -0.09, 2.97], [2.67, 0.37, 2.18], [3.03, 0.12, 0.5], [2.69, -1.25, 1.52]],
 "relaxed_positions": [[-0.77, 1.95, -1.4], [-1.21, 0.71, -1.2], [-2.63, 0.4, -0.83], [-0.33, -0.48, -1.36], [1.1, -0.26, -1.59], [0.67, -0.89, -0.33], [0.93, -0.12, 0.93], [0.04, -0.63, 2.06], [2.41, -0.22, 1.3], [0.26, 2.13, -1.68], [-1.43, 2.8, -1.27], [-2.67, -0.14, 0.12], [-3.1, -0.24, -1.58], [-3.22, 1.31, -0.73], [-0.8, -1.3, -1.9], [1.45, -0.95, -2.24], [0.83, -1.96, -0.25], [0.69, 0.93, 0.73], [-1.01, -0.53, 1.81], [0.24, -1.69, 2.25], [0.23, -0.09, 2.98], [2.63, 0.37, 2.19], [3.03, 0.15, 0.48], [2.68, -1.25, 1.5]],
 "forces": [[-0.1, 0.51, -0.13], [0.09, 0.2, -0.03], [-1.44, 1.5, 1.7], [0.38, 1.54, 0.07], [-0.23, 0.26, 0.66], [0.85, -0.07, 0.93], [-1.3, 0.0, -0.9], [-0.05, -1.01, -2.03], [0.53, -0.06, 1.34], [-0.24, -0.17, 0.12], [0.34, -0.68, -0.01], [0.14, 0.45, -0.77], [-0.02, -0.13, -0.42], [0.99, -1.69, -0.34], [-0.63, -1.17, -0.61], [0.16, -0.42, -0.26], [0.01, 0.15, -0.1], [0.19, -0.42, 0.26], [0.47, -0.04, 0.28], [-0.17, 0.69, 0.15], [0.14, 0.55, 1.31], [-0.31, -0.21, -0.4], [0.3, 0.26, -0.71], [-0.14, -0.05, -0.08]],
 "work": [[0.0], [0.0], [0.04], [0.02], [0.0], [0.02], [0.02], [0.03], [0.01], [0.0], [0.01], [0.01], [0.0], [0.06], [0.02], [0.0], [0.0], [0.0], [0.01], [0.01], [0.01], [0.0], [0.01], [0.0]]}

Sum of the work: 0.27 eV. Energy above the relaxed shape: 0.29 eV